Geometry (calculated, gas phase, Å, at the energy minimum)

9
C5H3Br
C -1.049 -0.539 0.752
C 1.251 0.760 -2.112
C 0.210 -0.106 0.111
Br -2.438 0.781 1.131
C 0.270 -0.411 1.381
C 0.787 0.361 -1.072
H -1.530 -1.484 0.540
H 0.832 -0.474 2.293
H 1.667 1.113 -3.023
SMILES: C#CC1=C[C@H]1Br

48
C18H25N3O2
C -0.399 -0.666 -1.956
H 1.994 2.049 -1.158
O 2.182 4.836 1.586
C 1.092 3.058 0.488
H -0.142 -1.266 -2.834
C -2.214 -0.607 2.150
C 0.066 3.933 -0.281
H 0.898 0.868 -2.763
H 0.505 4.868 -0.625
H -3.040 -1.653 0.519
H -1.287 3.265 -1.693
C -0.090 1.710 -1.060
H -0.809 1.161 -3.008
O 3.462 3.508 0.317
H -2.314 -4.401 0.674
C -1.480 -2.643 1.547
C 1.728 0.576 0.368
H -0.642 -4.524 1.181
C 1.721 -0.696 -0.481
N -0.324 3.104 -1.430
H 2.739 0.758 0.737
N -2.407 -1.665 1.301
H -0.785 -0.302 3.775
C 1.267 1.813 -0.376
H 0.671 2.783 1.458
H 1.068 -3.168 -0.050
H 2.243 -0.529 -1.429
C 0.317 -1.278 -0.717
C -1.856 -0.760 -1.793
H -0.274 -1.031 0.166
H 0.117 -2.761 3.030
C -0.903 -3.603 -0.746
H 2.299 -1.453 0.050
H -0.836 1.342 -0.335
C -1.363 -3.863 0.698
H -1.702 -3.120 -1.308
C 0.403 -2.809 -0.840
C -0.077 0.805 -2.281
H 1.090 0.409 1.242
H 0.902 -3.040 -1.787
H 3.043 5.257 1.699
C 2.378 3.785 0.760
H -0.774 4.179 0.372
H -0.753 -4.576 -1.219
C -1.162 -0.918 2.977
H -2.853 0.257 2.112
N -3.002 -0.788 -1.633
C -0.697 -2.208 2.594
SMILES: N#C[C@H]1C[C@@H]2NC[C@H](C(=O)O)[C@H]2CC[C@@H]1CCCc1ccc[nH]1

48
C18H25N3O2
N -2.747 -3.256 3.765
N 2.127 3.552 -1.133
H -1.174 -4.761 6.183
H 0.006 2.315 0.026
C 2.436 3.898 -2.523
H 2.739 1.526 -1.059
H 0.099 -2.370 -0.432
C -0.197 1.228 -2.568
H -2.349 -3.662 1.068
H 1.861 1.190 -3.069
C -2.675 -3.621 5.086
H -1.349 0.301 -0.234
O -0.818 4.136 -3.999
C -1.014 -1.995 1.366
C 0.961 1.791 0.089
H 2.474 4.978 -2.651
C -0.744 -1.751 -0.112
H 0.064 -4.886 3.765
H -0.669 -4.115 1.265
H 0.520 4.347 -1.320
C -0.468 -0.295 -0.495
H -3.502 -2.742 3.351
C -1.653 -3.728 3.083
H -0.509 1.208 -3.614
C 1.188 1.859 -2.529
H 1.439 3.114 -4.311
C -1.442 -3.440 1.637
H 1.483 2.190 0.962
C 1.905 -0.497 0.177
C -0.027 4.021 -3.101
N 2.865 -1.123 0.021
C 1.816 2.109 -1.128
H 0.398 0.204 1.390
H -0.123 -1.794 1.963
C -0.258 -0.191 -2.004
H 2.875 3.783 -0.493
H 0.645 -0.745 -2.283
H -1.609 -2.087 -0.692
H -3.449 -3.350 5.781
C -1.516 -4.333 5.258
H 3.380 3.465 -2.869
C 1.269 3.235 -3.245
O -0.258 4.553 -1.891
C -0.871 -4.400 3.991
H -0.926 1.862 -2.057
H -1.792 -1.310 1.719
H -1.092 -0.716 -2.474
C 0.682 0.300 0.341
SMILES: N#C[C@H]1C[C@@H]2NC[C@H](C(=O)O)[C@@H]2CC[C@H]1CCCc1ccc[nH]1

26
C7H15BO3
C -0.707 -0.754 1.784
B 1.151 -1.745 -2.818
C 1.762 -0.525 -2.020
H -2.763 0.569 0.576
H -0.502 1.425 3.419
H -1.248 2.608 2.338
H -0.377 -1.376 0.954
H -0.311 -1.937 -1.594
C 1.329 0.743 -0.082
H -0.014 -0.903 2.612
H -1.490 0.357 -0.635
O 1.788 -2.170 -3.939
H -1.696 -1.093 2.100
H 1.340 -2.912 -4.349
C -0.759 0.723 1.382
H 1.076 1.991 1.516
C -1.200 1.548 2.590
O 0.015 -2.355 -2.397
H 2.775 -0.753 -1.676
H 2.305 1.150 -0.317
H -1.857 1.967 -0.017
H 1.829 0.363 -2.655
C -1.779 0.914 0.255
H -2.188 1.233 2.927
C 0.609 1.198 0.945
O 0.910 -0.265 -0.899
SMILES: CC(C)(C)/C=C\OCB(O)O

29
C10H9N5O4S
C -1.264 0.958 -0.063
C -2.392 1.491 -0.695
C -1.297 -2.661 -0.076
N 0.117 -4.460 -0.343
H 0.199 6.145 1.661
C 3.349 -1.881 -0.782
H -3.091 0.868 -1.229
S -2.274 -4.036 0.073
H 2.510 -3.616 0.207
C -0.416 1.814 0.590
N -2.672 2.789 -0.676
O 1.130 3.795 1.826
C -1.862 -1.321 0.056
O -3.013 -1.090 0.310
H -1.192 5.624 0.729
O -0.907 -0.370 -0.136
H 3.133 -1.249 -1.640
O 1.047 -2.316 -0.467
H 4.334 -2.324 -0.917
H 2.267 -3.598 -1.540
C 2.321 -2.973 -0.651
C -0.776 3.159 0.570
C 0.109 4.156 1.271
H 0.482 1.491 1.093
H 3.368 -1.262 0.112
C -0.003 -3.105 -0.303
N -1.010 -5.078 -0.161
N -1.862 3.627 -0.035
N -0.336 5.424 1.215
SMILES: CCOc1nnsc1C(=O)Oc1cnnc(C(N)=O)c1